Tautomers (computed, isolated molecules, 298.15 K, ±1 to 2 kJ/mol):

tautomer A             tautomer B             ΔH (A to B) (kJ/mol)  ΔG (A to B) (kJ/mol)
CSCN=C(O)C(N)C(C)(C)C  CSCNC(=O)C(N)C(C)(C)C  -58                   -59
CSCNC(O)C(=N)C(C)(C)C  CSCNC(=O)C(N)C(C)(C)C  -98                   -98
CSCNC(O)=C(N)C(C)(C)C  CSCNC(=O)C(N)C(C)(C)C  -117                  -116
O=NC(O)O               O=C(O)NO               -143                  -141
ON=C(O)O               O=C(O)NO               -40                   -37